Conformers of O[C@@H]1N[C@H]2CCN[C@]2(Cc2ccc(F)c3[nH]cnc23)O1, calculated (gas phase, atoms numbered as in the SMILES, hydrogens last, ±0.004 eV)

| conformer | shape | energy above the lowest (eV) |
| --- | --- | --- |
| 1 | H21-O1-C2-N3 85°; N7-C8-C9-C10 -74°; C8-C9-C10-C11 -94°; hydrogen bond N7-H···N18 2.26 Å | 0.000 |
| 2 | H21-O1-C2-N3 88°; N7-C8-C9-C10 53°; C8-C9-C10-C11 106°; hydrogen bond N7-H···N18 2.18 Å | 0.030 |
| 3 | H21-O1-C2-N3 70°; N7-C8-C9-C10 -69°; C8-C9-C10-C11 -88° | 0.073 |